## Computed conformers (isolated molecules, atoms numbered as in the SMILES, hydrogens last, from a machine-learned potential, ±0.4 kJ/mol)

### CN[C@H]1[C@H](NN)CC[C@H]1C

| conformer | shape | energy above the lowest (kJ/mol) |
| --- | --- | --- |
| 1 | C1-N2-C3-C4 179°; C3-C4-N5-N6 59°; C4-N5-N6-H18 93°; hydrogen bond N6-H···N2 2.23 Å | 0.0 |
| 2 | C1-N2-C3-C4 167°; C3-C4-N5-N6 178°; C4-N5-N6-H18 31° | 0.6 |
| 3 | C1-N2-C3-C4 172°; C3-C4-N5-N6 169°; C4-N5-N6-H18 -88° | 1.7 |
| 4 | C1-N2-C3-C4 77°; C3-C4-N5-N6 78°; C4-N5-N6-H18 -87° | 3.3 |
| 5 | C1-N2-C3-C4 179°; C3-C4-N5-N6 77°; C4-N5-N6-H18 -77° | 5.0 |

### CN[C@@H]1[C@H](NN)CC[C@H]1C

| conformer | shape | energy above the lowest (kJ/mol) |
| --- | --- | --- |
| 1 | C1-N2-C3-C4 -80°; C3-C4-N5-N6 -55°; C4-N5-N6-H18 84° | 0.0 |
| 2 | C1-N2-C3-C4 173°; C3-C4-N5-N6 77°; C4-N5-N6-H18 -76° | 3.5 |
| 3 | C1-N2-C3-C4 -69°; C3-C4-N5-N6 176°; C4-N5-N6-H18 31° | 4.8 |
| 4 | C1-N2-C3-C4 -93°; C3-C4-N5-N6 -175°; C4-N5-N6-H18 33° | 7.2 |
| 5 | C1-N2-C3-C4 -69°; C3-C4-N5-N6 -65°; C4-N5-N6-H18 160° | 7.2 |

### CN[C@H]1[C@H](C)COC[C@H]1C(F)(F)F

| conformer | shape | energy above the lowest (kJ/mol) |
| --- | --- | --- |
| 1 | C1-N2-C3-C4 168°; C8-C9-C10-F11 74°; N2 on C3 equatorial; C5 on C4 equatorial; C10 on C9 axial | 0.0 |
| 2 | C1-N2-C3-C4 165°; C8-C9-C10-F11 -162°; N2 on C3 equatorial; C5 on C4 equatorial; C10 on C9 axial | 5.1 |
| 3 | C1-N2-C3-C4 95°; C8-C9-C10-F11 73°; N2 on C3 equatorial; C5 on C4 equatorial; C10 on C9 axial | 13.7 |
| 4 | C1-N2-C3-C4 160°; C8-C9-C10-F11 -165° | 23.4 |
| 5 | C1-N2-C3-C4 162°; C8-C9-C10-F11 -165° | 25.4 |

### CN[C@H]1[C@@H](C(F)(F)F)COC[C@H]1C

| conformer | shape | energy above the lowest (kJ/mol) |
| --- | --- | --- |
| 1 | C1-N2-C3-C4 133°; C3-C4-C5-F6 -165°; N2 on C3 axial; C5 on C4 equatorial; C13 on C12 equatorial | 0.0 |
| 2 | C1-N2-C3-C4 60°; C3-C4-C5-F6 -48°; N2 on C3 equatorial; C5 on C4 axial; C13 on C12 axial | 16.2 |
| 3 | C1-N2-C3-C4 164°; C3-C4-C5-F6 177°; N2 on C3 equatorial; C5 on C4 axial; C13 on C12 axial | 19.4 |
| 4 | C1-N2-C3-C4 144°; C3-C4-C5-F6 -172° | 25.2 |

### CN[C@H]1[C@@H](C)COC[C@@H]1C(F)(F)F

| conformer | shape | energy above the lowest (kJ/mol) |
| --- | --- | --- |
| 1 | C1-N2-C3-C4 159°; C8-C9-C10-F11 -64°; N2 on C3 axial; C5 on C4 equatorial; C10 on C9 axial | 0.0 |
| 2 | C1-N2-C3-C4 57°; C8-C9-C10-F11 -78°; N2 on C3 equatorial; C5 on C4 axial; C10 on C9 equatorial | 1.4 |
| 3 | C1-N2-C3-C4 133°; C8-C9-C10-F11 48°; N2 on C3 equatorial; C5 on C4 axial; C10 on C9 equatorial | 6.5 |
| 4 | C1-N2-C3-C4 105°; C8-C9-C10-F11 58°; N2 on C3 axial; C5 on C4 equatorial; C10 on C9 axial | 8.6 |
| 5 | C1-N2-C3-C4 -65°; C8-C9-C10-F11 -67°; N2 on C3 axial; C5 on C4 equatorial; C10 on C9 axial | 19.6 |

### CN[C@@H]1[C@@H](C(F)(F)F)COC[C@H]1C

| conformer | shape | energy above the lowest (kJ/mol) |
| --- | --- | --- |
| 1 | C1-N2-C3-C4 58°; C3-C4-C5-F6 -69°; N2 on C3 equatorial; C5 on C4 equatorial; C13 on C12 equatorial | 0.0 |
| 2 | C1-N2-C3-C4 -112°; C3-C4-C5-F6 172°; N2 on C3 equatorial; C5 on C4 equatorial; C13 on C12 equatorial | 7.1 |
| 3 | C1-N2-C3-C4 -163°; C3-C4-C5-F6 -48°; N2 on C3 axial; C5 on C4 axial; C13 on C12 axial | 18.3 |
| 4 | C1-N2-C3-C4 -138°; C3-C4-C5-F6 -173° | 21.1 |
| 5 | C1-N2-C3-C4 -71°; C3-C4-C5-F6 -165°; N2 on C3 axial; C5 on C4 axial; C13 on C12 axial | 21.5 |